Vibrations (computed, isolated molecules, harmonic):

COc1ccc(NC(=O)NN)cc1, C8H11N3O2

Harmonic vibrations (cm^-1): 34, 44, 90, 119, 165, 183, 210, 265, 276, 321, 341, 383, 424, 438, 504, 524, 555, 592, 638, 650, 662, 722, 766, 800, 820, 843, 878, 948, 949, 973, 1008, 1030, 1087, 1133, 1173, 1183, 1195, 1213, 1258, 1284, 1307, 1326, 1338, 1361, 1450, 1459, 1480, 1506, 1518, 1554, 1586, 1644, 1673, 1693, 1772, 3019, 3085, 3155, 3170, 3208, 3218, 3251, 3492, 3588, 3593, 3600
Zero-point energy: 512.7 kJ/mol
Entropy at 298.15 K (vibrations below 60 cm^-1 counted as 60): 458.7 J/(mol K)
Rotational constants (GHz): 2.559, 0.341, 0.303

CC(C)(N)CC1CC1, C7H15N

Harmonic vibrations (cm^-1): 70, 121, 174, 240, 259, 300, 307, 323, 363, 382, 430, 448, 526, 763, 791, 817, 840, 879, 902, 936, 942, 956, 982, 1017, 1026, 1050, 1079, 1091, 1140, 1152, 1207, 1223, 1241, 1266, 1309, 1322, 1377, 1401, 1417, 1432, 1472, 1479, 1489, 1494, 1507, 1516, 1519, 1649, 3018, 3024, 3030, 3066, 3097, 3104, 3109, 3123, 3141, 3146, 3161, 3227, 3240, 3482, 3569
Zero-point energy: 557.2 kJ/mol
Entropy at 298.15 K (vibrations below 60 cm^-1 counted as 60): 387.5 J/(mol K)
Rotational constants (GHz): 3.700, 1.213, 1.184